## Bond lengths and angles of C=Cc1cccc(C(=O)CCO)c1, computed (gas phase, atoms numbered as in the SMILES, hydrogens last)

{"bond": "C1=C2", "length_angstrom": 1.336}
{"bond": "C2-C3", "length_angstrom": 1.469}
{"bond": "C3:C4", "length_angstrom": 1.402}
{"bond": "C4:C5", "length_angstrom": 1.386}
{"bond": "C5:C6", "length_angstrom": 1.393}
{"bond": "C6:C7", "length_angstrom": 1.393}
{"bond": "C7-C8", "length_angstrom": 1.492}
{"bond": "C8=O9", "length_angstrom": 1.219}
{"bond": "C8-C10", "length_angstrom": 1.513}
{"bond": "C10-C11", "length_angstrom": 1.518}
{"bond": "C11-O12", "length_angstrom": 1.413}
{"bond": "C7:C13", "length_angstrom": 1.396}
{"bond": "C13:C3", "length_angstrom": 1.392}
{"bond": "C1-H14", "length_angstrom": 1.081}
{"bond": "C1-H15", "length_angstrom": 1.079}
{"bond": "C2-H16", "length_angstrom": 1.084}
{"bond": "C4-H17", "length_angstrom": 1.081}
{"bond": "C5-H18", "length_angstrom": 1.081}
{"bond": "C6-H19", "length_angstrom": 1.080}
{"bond": "C10-H20", "length_angstrom": 1.093}
{"bond": "C10-H21", "length_angstrom": 1.093}
{"bond": "C11-H22", "length_angstrom": 1.088}
{"bond": "C11-H23", "length_angstrom": 1.093}
{"bond": "O12-H24", "length_angstrom": 0.962}
{"bond": "C13-H25", "length_angstrom": 1.082}

{"angle": "C1-C2-C3", "value_degrees": 126.5}
{"angle": "C2-C3-C4", "value_degrees": 122.9}
{"angle": "C2-C3-C13", "value_degrees": 118.8}
{"angle": "C4-C3-C13", "value_degrees": 118.3}
{"angle": "C3-C4-C5", "value_degrees": 120.8}
{"angle": "C4-C5-C6", "value_degrees": 120.4}
{"angle": "C5-C6-C7", "value_degrees": 119.7}
{"angle": "C6-C7-C8", "value_degrees": 122.1}
{"angle": "C6-C7-C13", "value_degrees": 119.5}
{"angle": "C8-C7-C13", "value_degrees": 118.3}
{"angle": "C7-C8-O9", "value_degrees": 120.4}
{"angle": "C7-C8-C10", "value_degrees": 119.0}
{"angle": "O9-C8-C10", "value_degrees": 120.6}
{"angle": "C8-C10-C11", "value_degrees": 112.0}